Distorted molecules: calculated positions (Å), displacements from the relaxed shape (Å), forces (eV/Å, ±0.009) and work on the way back, half of force times distance (eV); atoms in the order of the SMILES, hydrogens last

**C=CC(=O)[C@@H]1CO1**

| atom | x (Å) | y (Å) | z (Å) | dx (Å) | dy (Å) | dz (Å) | Fx (eV/Å) | Fy (eV/Å) | Fz (eV/Å) | work (eV) |
| --- | --- | --- | --- | --- | --- | --- | --- | --- | --- | --- |
| C1 | -0.05 | -2.41 | 0.11 | 0.00 | 0.00 | 0.00 | -0.04 | -0.02 | -0.17 | 0.00 |
| C2 | -0.13 | -1.11 | 0.38 | 0.00 | 0.00 | 0.00 | -1.19 | -2.32 | -5.96 | 0.00 |
| C3 | -0.51 | -0.15 | -0.68 | 0.00 | 0.00 | 0.00 | 0.01 | -0.06 | -0.03 | 0.00 |
| O4 | -0.85 | -0.49 | -1.80 | 0.00 | 0.00 | 0.00 | -0.02 | 0.01 | -0.07 | 0.00 |
| C5 | -0.43 | 1.31 | -0.36 | 0.00 | 0.00 | 0.00 | 0.00 | 0.00 | 0.00 | 0.00 |
| C6 | 0.77 | 1.84 | 0.30 | 0.00 | 0.00 | 0.00 | -0.02 | -0.02 | 0.01 | 0.00 |
| O7 | -0.45 | 1.68 | 1.02 | 0.00 | 0.00 | 0.00 | 0.01 | -0.03 | 0.00 | 0.00 |
| H8 | -0.26 | -2.77 | -0.89 | 0.00 | 0.00 | 0.00 | 0.01 | -0.02 | 0.03 | 0.00 |
| H9 | 0.23 | -3.13 | 0.87 | 0.00 | 0.00 | 0.00 | 0.00 | 0.00 | 0.02 | 0.00 |
| H10 | 0.04 | -0.77 | 1.25 | -0.03 | -0.05 | -0.12 | 1.23 | 2.45 | 6.16 | 0.45 |
| H11 | -1.00 | 1.95 | -1.03 | 0.00 | 0.00 | 0.00 | 0.00 | 0.00 | 0.00 | 0.00 |
| H12 | 1.56 | 1.16 | 0.58 | 0.00 | 0.00 | 0.00 | 0.01 | 0.00 | 0.00 | 0.00 |
| H13 | 1.06 | 2.86 | 0.11 | 0.00 | 0.00 | 0.00 | 0.00 | 0.01 | 0.00 | 0.00 |

Sum of the work: 0.45 eV. Energy above the relaxed shape: 0.39 eV

**CS(=O)(=O)C[C@@H](N=O)c1ccc(C(F)(F)F)cc1**

| atom | x (Å) | y (Å) | z (Å) | dx (Å) | dy (Å) | dz (Å) | Fx (eV/Å) | Fy (eV/Å) | Fz (eV/Å) | work (eV) |
| --- | --- | --- | --- | --- | --- | --- | --- | --- | --- | --- |
| C1 | 0.42 | 0.64 | 2.43 | -0.08 | 0.06 | 0.01 | 2.61 | -1.84 | 0.24 | 0.16 |
| S2 | 0.16 | -1.14 | 2.78 | 0.04 | -0.02 | 0.06 | 0.53 | 1.34 | -4.99 | 0.15 |
| O3 | 1.27 | -1.91 | 2.23 | 0.04 | 0.01 | -0.03 | -1.01 | 0.86 | 1.03 | 0.03 |
| O4 | -0.28 | -1.23 | 4.10 | 0.04 | 0.00 | 0.02 | -0.58 | -0.58 | 2.91 | -0.02 |
| C5 | -1.27 | -1.45 | 1.72 | 0.01 | 0.04 | 0.04 | -0.13 | -1.26 | -0.48 | 0.04 |
| C6 | -0.95 | -1.80 | 0.28 | -0.06 | 0.07 | 0.01 | 2.96 | -2.89 | -0.32 | 0.19 |
| N7 | -1.97 | -2.48 | -0.57 | 0.07 | -0.05 | -0.04 | -4.94 | 1.91 | 4.18 | 0.30 |
| O8 | -3.13 | -2.32 | 0.08 | -0.02 | 0.01 | 0.06 | 3.97 | -1.13 | -3.17 | 0.14 |
| C9 | -0.34 | -0.69 | -0.53 | -0.02 | 0.05 | 0.02 | -0.32 | -1.87 | 0.41 | 0.04 |
| C10 | -1.16 | 0.33 | -0.94 | -0.03 | -0.02 | -0.05 | 1.83 | 1.73 | -0.73 | 0.03 |
| C11 | -0.55 | 1.42 | -1.68 | 0.05 | 0.01 | -0.07 | -5.54 | -0.04 | 2.00 | 0.21 |
| C12 | 0.75 | 1.43 | -1.94 | 0.02 | 0.03 | 0.05 | -0.38 | 1.45 | -2.12 | 0.04 |
| C13 | 1.36 | 2.52 | -2.73 | 0.04 | -0.05 | -0.02 | -1.87 | 3.19 | 0.23 | 0.12 |
| F14 | 2.36 | 2.24 | -3.54 | 0.03 | 0.02 | -0.04 | -0.31 | 0.11 | 0.74 | 0.02 |
| F15 | 0.37 | 3.19 | -3.52 | -0.04 | 0.00 | -0.04 | 1.95 | -1.43 | 1.30 | 0.07 |
| F16 | 1.72 | 3.49 | -1.79 | -0.06 | 0.00 | 0.06 | 0.33 | -0.96 | -1.66 | 0.06 |
| C17 | 1.42 | 0.36 | -1.59 | -0.12 | 0.05 | 0.07 | 7.64 | -3.63 | -0.60 | 0.57 |
| C18 | 1.00 | -0.76 | -0.91 | -0.01 | -0.01 | 0.04 | -0.03 | -0.73 | 0.82 | -0.02 |
| H19 | 0.78 | 0.74 | 1.39 | 0.00 | 0.02 | 0.01 | -0.45 | 0.09 | 0.63 | 0.00 |
| H20 | -0.40 | 1.25 | 2.70 | -0.05 | 0.07 | 0.00 | -0.89 | 0.30 | 0.12 | -0.03 |
| H21 | 1.27 | 0.81 | 3.12 | -0.08 | 0.02 | 0.04 | -0.45 | 0.36 | -0.47 | -0.01 |
| H22 | -1.96 | -0.65 | 1.70 | 0.01 | -0.01 | -0.02 | -0.54 | 1.25 | 0.53 | 0.01 |
| H23 | -1.79 | -2.27 | 2.19 | -0.03 | 0.06 | 0.00 | -0.03 | -0.31 | 0.11 | 0.01 |
| H24 | -0.17 | -2.70 | 0.32 | -0.01 | -0.02 | 0.03 | -1.08 | 1.84 | -0.11 | 0.01 |
| H25 | -2.17 | 0.36 | -0.60 | 0.00 | 0.00 | 0.00 | -0.47 | 0.17 | -0.24 | 0.00 |
| H26 | -1.26 | 2.23 | -1.87 | -0.03 | -0.02 | 0.00 | 0.75 | -0.18 | -0.40 | 0.01 |
| H27 | 2.56 | 0.30 | -1.94 | -0.02 | 0.00 | 0.03 | -2.38 | 0.24 | 0.80 | -0.04 |
| H28 | 1.66 | -1.67 | -0.59 | 0.02 | -0.08 | 0.09 | -1.21 | 2.00 | -0.78 | 0.13 |

Sum of the work: 2.21 eV. Energy above the relaxed shape: 2.37 eV

**C=CC(=C)F**

| atom | x (Å) | y (Å) | z (Å) | dx (Å) | dy (Å) | dz (Å) | Fx (eV/Å) | Fy (eV/Å) | Fz (eV/Å) | work (eV) |
| --- | --- | --- | --- | --- | --- | --- | --- | --- | --- | --- |
| C1 | 0.66 | 1.19 | 1.23 | 0.00 | 0.00 | 0.00 | -0.13 | 0.05 | 0.00 | 0.00 |
| C2 | -0.21 | 0.59 | 0.42 | 0.00 | 0.00 | 0.00 | -2.38 | 0.84 | -0.14 | 0.00 |
| C3 | 0.12 | -0.55 | -0.42 | 0.00 | 0.00 | 0.00 | -0.13 | -0.01 | -0.03 | 0.00 |
| C4 | -0.70 | -1.20 | -1.24 | 0.00 | 0.00 | 0.00 | -0.02 | 0.01 | -0.01 | 0.00 |
| F5 | 1.41 | -0.95 | -0.32 | 0.00 | 0.00 | 0.00 | -0.01 | 0.03 | 0.02 | 0.00 |
| H6 | 0.36 | 2.04 | 1.84 | 0.00 | 0.00 | 0.00 | 0.01 | 0.00 | 0.00 | 0.00 |
| H7 | 1.68 | 0.86 | 1.30 | 0.00 | 0.00 | 0.00 | -0.01 | -0.02 | -0.02 | 0.00 |
| H8 | -1.34 | 0.96 | 0.34 | -0.10 | 0.03 | -0.01 | 2.64 | -0.89 | 0.18 | 0.15 |
| H9 | -1.72 | -0.87 | -1.32 | 0.00 | 0.00 | 0.00 | 0.02 | -0.01 | 0.00 | 0.00 |
| H10 | -0.35 | -2.03 | -1.83 | 0.00 | 0.00 | 0.00 | 0.01 | 0.00 | 0.00 | 0.00 |

Sum of the work: 0.15 eV. Energy above the relaxed shape: 0.17 eV

**C/C(O)=C/F**

| atom | x (Å) | y (Å) | z (Å) | dx (Å) | dy (Å) | dz (Å) | Fx (eV/Å) | Fy (eV/Å) | Fz (eV/Å) | work (eV) |
| --- | --- | --- | --- | --- | --- | --- | --- | --- | --- | --- |
| C1 | 1.12 | -0.67 | 0.62 | 0.02 | -0.20 | 0.06 | 2.01 | 35.85 | 2.47 | 3.49 |
| C2 | -0.31 | 0.00 | -0.31 | -0.24 | 0.02 | -0.07 | 8.38 | -4.52 | 4.47 | 1.21 |
| O3 | 0.00 | -0.46 | -1.42 | 0.00 | -0.10 | 0.14 | -3.69 | 1.07 | -8.79 | 0.67 |
| C4 | -1.25 | 0.50 | 0.33 | -0.15 | -0.16 | 0.07 | -5.37 | 5.89 | 1.46 | 0.02 |
| F5 | -2.06 | 1.26 | -0.83 | 0.05 | 0.24 | -0.27 | 0.44 | -1.26 | 2.41 | 0.47 |
| H6 | 0.88 | 0.08 | 1.57 | -0.11 | 0.26 | -0.03 | 1.09 | -3.22 | -1.64 | 0.45 |
| H7 | 2.09 | 0.11 | 0.04 | 0.08 | 0.15 | -0.12 | -2.93 | -3.31 | 1.59 | 0.46 |
| H8 | 1.02 | -1.43 | 0.54 | -0.17 | 0.13 | 0.04 | -2.75 | -27.86 | -2.46 | 1.63 |
| H9 | -0.80 | -0.07 | -2.17 | -0.01 | -0.05 | -0.17 | 3.16 | -1.63 | 2.77 | 0.21 |
| H10 | -1.26 | 1.01 | 1.36 | -0.04 | 0.05 | 0.08 | -0.34 | -1.01 | -2.28 | 0.11 |

Sum of the work: 8.71 eV. Energy above the relaxed shape: 8.40 eV

**C[S@@](=O)[C@H](CO)CCc1ccccc1**

| atom | x (Å) | y (Å) | z (Å) | dx (Å) | dy (Å) | dz (Å) | Fx (eV/Å) | Fy (eV/Å) | Fz (eV/Å) | work (eV) |
| --- | --- | --- | --- | --- | --- | --- | --- | --- | --- | --- |
| C1 | -3.54 | 0.72 | 0.01 | 0.00 | 0.03 | 0.00 | 0.44 | 0.06 | 0.19 | 0.00 |
| S2 | -2.62 | 0.06 | -1.40 | 0.02 | 0.02 | -0.01 | -0.28 | -0.30 | 0.38 | 0.01 |
| O3 | -2.86 | 1.00 | -2.52 | 0.01 | 0.01 | 0.00 | 0.12 | 0.21 | -0.12 | 0.00 |
| C4 | -0.92 | 0.34 | -0.77 | 0.03 | -0.01 | 0.03 | -0.60 | 1.28 | -3.00 | 0.06 |
| C5 | -0.56 | 1.82 | -0.92 | 0.05 | -0.02 | 0.00 | -3.13 | 0.65 | -0.32 | 0.08 |
| O6 | -0.38 | 2.23 | -2.27 | 0.01 | 0.00 | -0.02 | -0.37 | -0.45 | 0.30 | 0.00 |
| C7 | -0.03 | -0.51 | -1.64 | -0.02 | 0.03 | -0.04 | 0.94 | -1.66 | 2.00 | 0.07 |
| C8 | 1.44 | -0.39 | -1.19 | -0.02 | 0.02 | -0.01 | 0.30 | 0.84 | 0.42 | 0.00 |
| C9 | 1.67 | -0.72 | 0.30 | 0.00 | 0.01 | 0.02 | 0.05 | 0.59 | -0.94 | 0.01 |
| C10 | 1.40 | -2.03 | 0.79 | -0.01 | -0.02 | 0.03 | -0.02 | 0.87 | -2.20 | 0.04 |
| C11 | 1.58 | -2.33 | 2.08 | 0.01 | -0.02 | -0.03 | 0.50 | 0.66 | 3.04 | 0.05 |
| C12 | 2.02 | -1.32 | 3.03 | 0.02 | 0.01 | 0.03 | -0.18 | -0.37 | -1.87 | 0.03 |
| C13 | 2.29 | -0.03 | 2.53 | 0.02 | 0.02 | 0.00 | -0.65 | -1.60 | -1.42 | 0.02 |
| C14 | 2.15 | 0.27 | 1.14 | 0.04 | 0.03 | -0.04 | -0.69 | -1.99 | 1.79 | 0.08 |
| H15 | -3.34 | 0.12 | 0.90 | -0.01 | 0.03 | 0.01 | 0.10 | 0.06 | -0.12 | 0.00 |
| H16 | -4.58 | 0.63 | -0.25 | 0.02 | 0.00 | 0.00 | -0.49 | -0.02 | -0.20 | 0.00 |
| H17 | -3.28 | 1.77 | 0.17 | -0.01 | 0.04 | 0.00 | 0.02 | -0.10 | -0.01 | 0.00 |
| H18 | -0.96 | 0.03 | 0.22 | -0.02 | -0.02 | -0.04 | 0.25 | -0.56 | 1.94 | 0.04 |
| H19 | 0.28 | 2.03 | -0.36 | -0.02 | -0.01 | 0.01 | 1.79 | 0.41 | 0.66 | 0.02 |
| H20 | -1.39 | 2.43 | -0.44 | 0.01 | -0.01 | 0.02 | 0.87 | -0.55 | -0.58 | 0.00 |
| H21 | -1.23 | 2.05 | -2.74 | 0.00 | -0.01 | -0.03 | 0.62 | 0.08 | 0.57 | 0.01 |
| H22 | -0.10 | -0.30 | -2.67 | 0.00 | -0.01 | -0.01 | -0.28 | 0.45 | -1.08 | 0.00 |
| H23 | -0.31 | -1.57 | -1.48 | 0.02 | 0.01 | 0.01 | -0.03 | 0.38 | -0.26 | 0.00 |
| H24 | 2.04 | -1.05 | -1.79 | -0.02 | 0.03 | 0.00 | 0.21 | -0.30 | -0.24 | 0.01 |
| H25 | 1.81 | 0.64 | -1.40 | 0.00 | 0.04 | -0.01 | -0.31 | -0.79 | 0.21 | 0.02 |
| H26 | 1.07 | -2.78 | 0.05 | -0.01 | 0.00 | -0.03 | 0.08 | 0.25 | 0.48 | 0.01 |
| H27 | 1.37 | -3.31 | 2.46 | 0.00 | 0.00 | 0.00 | 0.05 | -0.16 | 0.00 | 0.00 |
| H28 | 2.16 | -1.58 | 4.07 | 0.03 | -0.02 | 0.02 | -0.09 | 0.16 | -0.19 | 0.00 |
| H29 | 2.59 | 0.71 | 3.19 | -0.02 | -0.01 | -0.02 | 0.58 | 1.22 | 1.04 | 0.02 |
| H30 | 2.34 | 1.26 | 0.82 | 0.01 | 0.02 | 0.00 | 0.20 | 0.70 | -0.47 | -0.01 |

Sum of the work: 0.57 eV. Energy above the relaxed shape: 0.55 eV

**C=CCCOOC**

| atom | x (Å) | y (Å) | z (Å) | dx (Å) | dy (Å) | dz (Å) | Fx (eV/Å) | Fy (eV/Å) | Fz (eV/Å) | work (eV) |
| --- | --- | --- | --- | --- | --- | --- | --- | --- | --- | --- |
| C1 | 0.53 | 1.36 | -1.72 | 0.00 | 0.00 | 0.00 | 0.01 | -0.01 | -0.01 | 0.00 |
| C2 | -0.34 | 0.36 | -1.60 | 0.00 | 0.00 | 0.00 | 0.01 | 0.00 | 0.00 | 0.00 |
| C3 | -0.02 | -0.98 | -1.02 | 0.00 | 0.00 | 0.00 | -0.05 | 0.00 | -0.05 | 0.00 |
| C4 | -0.97 | -1.38 | 0.10 | 0.00 | 0.00 | 0.00 | 0.68 | -0.04 | 0.24 | 0.00 |
| O5 | -1.00 | -0.45 | 1.17 | 0.00 | 0.00 | 0.00 | 0.11 | 0.92 | 0.58 | 0.00 |
| O6 | 0.35 | -0.40 | 1.85 | 0.04 | 0.16 | 0.05 | -1.94 | -9.62 | -2.85 | 0.88 |
| C7 | 0.63 | 0.77 | 2.17 | 0.00 | 0.00 | 0.00 | 0.73 | 7.17 | 1.48 | 0.00 |
| H8 | 0.25 | 2.31 | -2.16 | 0.00 | 0.00 | 0.00 | 0.00 | 0.00 | 0.00 | 0.00 |
| H9 | 1.56 | 1.25 | -1.39 | 0.00 | 0.00 | 0.00 | -0.01 | 0.01 | 0.01 | 0.00 |
| H10 | -1.36 | 0.51 | -1.95 | 0.00 | 0.00 | 0.00 | -0.01 | 0.00 | 0.00 | 0.00 |
| H11 | -0.09 | -1.75 | -1.80 | 0.00 | 0.00 | 0.00 | 0.00 | 0.01 | 0.01 | 0.00 |
| H12 | 1.01 | -0.99 | -0.65 | 0.00 | 0.00 | 0.00 | 0.02 | -0.01 | 0.01 | 0.00 |
| H13 | -2.00 | -1.38 | -0.25 | 0.00 | 0.00 | 0.00 | -0.02 | 0.07 | 0.10 | 0.00 |
| H14 | -0.72 | -2.37 | 0.48 | 0.00 | 0.00 | 0.00 | 0.00 | -0.03 | -0.04 | 0.00 |
| H15 | 1.60 | 0.70 | 2.66 | 0.00 | 0.00 | 0.00 | 0.18 | 0.23 | 0.14 | 0.00 |
| H16 | -0.11 | 1.17 | 2.86 | 0.00 | 0.00 | 0.00 | 0.06 | 0.64 | 0.34 | 0.00 |
| H17 | 0.70 | 1.41 | 1.29 | 0.00 | 0.00 | 0.00 | 0.23 | 0.69 | 0.03 | 0.00 |

Sum of the work: 0.88 eV. Energy above the relaxed shape: 0.76 eV